## Heats of reaction, computed (isolated molecules, 298.15 K, from a machine-learned potential, ±0.02 eV)

| reaction | ΔH (eV) |
| --- | --- |
| C=Cc1ccc(N)s1 + Cl ⇌ CC(Cl)c1ccc(N)s1 | -0.548 |